# Conformers of C=CCC/C(Cc1ccccc1)=N\O (computed, gas phase, atoms numbered as in the SMILES, hydrogens last, machine-learned potential, ±0.1 kcal/mol)

| conformer | shape | ΔE (kcal/mol) |
| --- | --- | --- |
| 1 | C1-C2-C3-C4 -115°; C2-C3-C4-C5 -179°; C3-C4-C5-C6 -98°; C4-C5-C6-C7 61°; C5-C6-C7-C8 74° | 0.00 |
| 2 | C1-C2-C3-C4 117°; C2-C3-C4-C5 179°; C3-C4-C5-C6 -100°; C4-C5-C6-C7 62°; C5-C6-C7-C8 71° | 0.38 |
| 3 | C1-C2-C3-C4 115°; C2-C3-C4-C5 -65°; C3-C4-C5-C6 102°; C4-C5-C6-C7 64°; C5-C6-C7-C8 62° | 0.47 |
| 4 | C1-C2-C3-C4 9°; C2-C3-C4-C5 63°; C3-C4-C5-C6 48°; C4-C5-C6-C7 60°; C5-C6-C7-C8 58° | 0.69 |
| 5 | C1-C2-C3-C4 118°; C2-C3-C4-C5 -180°; C3-C4-C5-C6 97°; C4-C5-C6-C7 68°; C5-C6-C7-C8 67° | 0.73 |